**Calculated bond strengths of CCCc1ccncc1 (gas phase, 298.15 K, from a machine-learned potential, ±2 kJ/mol)**

bond	radicals formed	bond dissociation enthalpy (kJ/mol)
C-H	CCCc1[c]cncc1 + [H]	473.0
C-H	CCCc1c[c]ncc1 + [H]	448.6
C-C	[CH2]CC + [c]1ccncc1	430.2
C-H	[CH2]CCc1ccncc1 + [H]	425.0
C-H	C[CH]Cc1ccncc1 + [H]	414.8
C-C	[CH3] + [CH2]Cc1ccncc1	377.4
C-H	CC[CH]c1ccncc1 + [H]	370.5
C-C	[CH2]C + [CH2]c1ccncc1	326.0